## Computed reaction enthalpies from bond strengths (isolated molecules, 298.15 K, bond dissociation enthalpies in kJ/mol, machine-learned potential, ±2 kJ/mol)

C#CCCC(O)(S)C#N + [H][H] → C#N + C#CCCC(O)S; broken C-C in C#CCCC(O)(S)C#N 447.7, H-H in [H][H] 435.4; formed C-H in C#N 528.3, C-H in C#CCCC(O)S 388.5; ΔH 883.1 - 916.8 = -33.7 kJ/mol